## Geometry and vibrations of CC(=O)Nc1cccc(C(=O)CC(F)(F)F)c1, C11H10F3NO2, computed (gas phase, Å, at the energy minimum)

27
CC(=O)Nc1cccc(C(=O)CC(F)(F)F)c1
C -0.031 -1.002 -1.204
H -3.147 -3.820 0.602
H 2.226 2.076 -1.878
C 0.103 -0.003 -0.240
C 0.918 1.098 -0.500
O -1.664 -1.812 1.079
H 0.556 -1.663 -3.161
C -1.589 -2.485 0.070
O 1.772 3.159 0.273
C -2.299 -3.809 -0.074
C 1.603 1.211 -1.708
C 1.083 2.192 0.505
N -0.839 -2.136 -1.024
H -0.723 1.951 1.649
C 0.570 3.173 2.786
H 1.994 0.283 -3.602
F 1.852 3.311 3.125
H -1.618 -4.611 0.210
C 0.657 -0.887 -2.413
H -0.863 -2.775 -1.799
H 0.665 1.117 2.320
H -2.638 -3.988 -1.093
F -0.112 2.941 3.921
C 1.469 0.212 -2.660
C 0.349 2.035 1.826
H -0.434 -0.108 0.687
F 0.140 4.338 2.304

Frequencies (harmonic, cm-1): 13, 24, 37, 44, 64, 79, 115, 145, 153, 196, 254, 293, 327, 336, 356, 357, 422, 474, 496, 524, 536, 541, 545, 608, 634, 638, 674, 700, 704, 808, 811, 873, 912, 925, 935, 961, 970, 1001, 1014, 1014, 1036, 1059, 1116, 1142, 1159, 1186, 1221, 1266, 1284, 1301, 1321, 1332, 1356, 1404, 1414, 1457, 1466, 1480, 1497, 1516, 1574, 1644, 1655, 1759, 1762, 3054, 3075, 3126, 3128, 3168, 3171, 3201, 3221, 3260, 3637
Zero-point energy: 5.391 eV
Entropy at 298.15 K (vibrations below 60 cm^-1 counted as 60): 542.2 J/(mol K)
Rotational constants (GHz): 0.708, 0.244, 0.188